# Geometry and vibrations, calculated (isolated molecules, Å, at the energy minimum)

## CC(=O)O[C@H](CCc1ccccc1)C(C)=O, C13H16O3

Frequencies (harmonic, cm-1): 20, 32, 38, 51, 63, 89, 104, 122, 133, 151, 192, 237, 292, 333, 353, 363, 409, 411, 484, 497, 577, 586, 596, 617, 629, 684, 712, 759, 771, 815, 861, 904, 919, 942, 955, 982, 988, 992, 1006, 1018, 1025, 1045, 1052, 1072, 1082, 1115, 1128, 1172, 1191, 1198, 1218, 1234, 1249, 1285, 1324, 1335, 1356, 1373, 1386, 1396, 1404, 1420, 1474, 1478, 1480, 1487, 1487, 1488, 1498, 1533, 1632, 1654, 1790, 1801, 3040, 3043, 3052, 3066, 3070, 3094, 3107, 3114, 3142, 3164, 3165, 3169, 3183, 3187, 3196, 3208
Zero-point energy: 697 kJ/mol
Entropy at 298.15 K (vibrations below 60 cm^-1 counted as 60): 546.2 J/(mol K)
Rotational constants (GHz): 0.803, 0.339, 0.297

32
C13H16O3
C 1.53 -2.79 -0.92
H 0.57 -0.60 0.18
H -1.84 -1.23 -1.58
H 2.22 -2.66 -0.08
H 2.82 4.00 -0.08
O 0.37 -1.90 2.31
H 0.40 1.86 -2.89
H 1.76 -2.02 -1.66
C -0.97 -0.61 -1.33
H -0.27 -0.68 -2.17
O -0.61 -3.56 -0.19
H -1.43 -1.84 4.15
C -1.41 0.84 -1.14
C 1.97 3.38 -0.29
H -2.63 -2.27 2.90
H -2.30 -0.57 3.25
C 1.71 2.97 -1.60
C -0.25 1.76 -0.85
C 0.61 2.17 -1.87
C -0.78 -1.57 2.14
H -2.14 0.89 -0.33
H 2.36 3.29 -2.40
H -1.91 1.17 -2.05
C 0.02 2.17 0.46
C 1.12 2.97 0.73
H 1.65 -3.78 -1.35
C -0.30 -1.19 -0.10
O -1.25 -1.15 0.95
H -0.63 1.86 1.26
C -1.85 -1.56 3.19
H 1.32 3.28 1.75
C 0.14 -2.63 -0.38

## CC(=O)O[C@H](CCc1ccccc1)C(F)(F)F, C12H13F3O2

Frequencies (harmonic, cm-1): 19, 45, 57, 65, 69, 94, 105, 121, 141, 201, 239, 272, 308, 335, 348, 401, 411, 457, 479, 494, 556, 566, 579, 601, 628, 653, 708, 711, 757, 774, 848, 860, 883, 917, 940, 968, 988, 1005, 1014, 1021, 1042, 1051, 1071, 1073, 1112, 1130, 1167, 1173, 1201, 1214, 1234, 1239, 1257, 1271, 1320, 1326, 1347, 1363, 1389, 1396, 1412, 1439, 1478, 1483, 1486, 1487, 1495, 1534, 1632, 1653, 1814, 3038, 3056, 3060, 3083, 3093, 3111, 3140, 3167, 3176, 3181, 3186, 3196, 3207
Zero-point energy: 614 kJ/mol
Entropy at 298.15 K (vibrations below 60 cm^-1 counted as 60): 540.4 J/(mol K)
Rotational constants (GHz): 0.860, 0.315, 0.277

30
C12H13F3O2
C -1.47 0.62 -1.07
C 0.10 -1.04 -1.70
C 0.32 -1.15 -3.20
H -0.56 2.51 3.48
H 1.75 -2.35 -1.37
C 1.05 -1.73 0.56
H 0.30 -2.52 0.63
H 2.46 0.51 1.20
O -0.20 0.33 -1.43
C 0.59 -0.54 1.36
C -0.70 -0.49 1.90
C -1.59 2.08 -0.76
O -2.35 -0.20 -0.99
H -1.09 2.67 -1.52
H 2.09 -0.66 -1.02
H -2.64 2.35 -0.70
F -0.72 -0.69 -3.88
H 1.96 -2.12 1.01
C -1.11 0.60 2.66
C -0.24 1.66 2.89
H -1.38 -1.30 1.71
H -0.76 -1.66 -1.46
H -2.12 0.62 3.06
F 1.40 -0.48 -3.61
F 0.49 -2.44 -3.54
H 1.73 2.44 2.54
C 1.45 0.53 1.60
C 1.04 1.62 2.36
H -1.11 2.26 0.19
C 1.34 -1.45 -0.91